Isomers, calculated (isolated molecules, 298.15 K, machine-learned potential, ±0.3 kcal/mol)

C11H12N2O3

| isomer | ΔH relative to the lowest isomer listed (kcal/mol) |
| --- | --- |
| C=CO[C@@H](/C=C\[N+](=O)[O-])c1ccc(N)cc1 | 2.1 |
| C=CO[C@@H](/C=C/[N+](=O)[O-])c1ccc(N)cc1 | 0.0 |

C12H16N2O4S3

| isomer | ΔH relative to the lowest isomer listed (kcal/mol) |
| --- | --- |
| C[C@@]12SCC[C@@]1(S(C)(=O)=O)C[C@@H]2S(=O)(=O)c1ccnnc1 | 41.3 |
| C[C@@]12SCC[C@@]1(S(C)(=O)=O)C[C@H]2S(=O)(=O)c1ccnnc1 | 32.0 |
| C[C@@]12SCC[C@]1(S(C)(=O)=O)C[C@H]2S(=O)(=O)c1ccnnc1 | 2.6 |
| C[C@@]12SCC[C@]1(S(C)(=O)=O)C[C@@H]2S(=O)(=O)c1ccnnc1 | 0.0 |

C15H14N2

| isomer | ΔH relative to the lowest isomer listed (kcal/mol) |
| --- | --- |
| C=C[C@@H](C#CC)N/C=C\c1ccc(C#N)cc1 | 1.0 |
| C=C[C@@H](C#CC)N/C=C/c1ccc(C#N)cc1 | 0.0 |

C15H18ClN3O3

| isomer | ΔH relative to the lowest isomer listed (kcal/mol) |
| --- | --- |
| CC(=O)[C@@H]1[C@H](Cl)CO[C@@]2(NC(=O)Nc3ccncc3)CC[C@H]12 | 15.6 |
| CC(=O)[C@@H]1[C@H](Cl)CO[C@]2(NC(=O)Nc3ccncc3)CC[C@@H]12 | 13.1 |
| CC(=O)[C@@H]1[C@@H](Cl)CO[C@]2(NC(=O)Nc3ccncc3)CC[C@@H]12 | 11.7 |
| CC(=O)[C@@H]1[C@H](Cl)CO[C@@]2(NC(=O)Nc3ccncc3)CC[C@@H]12 | 0.0 |

C7H7N3O2

| isomer | ΔH relative to the lowest isomer listed (kcal/mol) |
| --- | --- |
| O=[N+]([O-])C/N=C\c1ccncc1 | 4.9 |
| O=[N+]([O-])C/N=C/c1ccncc1 | 0.0 |

C17H26N2O3

| isomer | ΔH relative to the lowest isomer listed (kcal/mol) |
| --- | --- |
| CC(C)(C)[C@@H]1CC[C@@H](C(/C=N\O)=C\CCCc2ccno2)O1 | 5.9 |
| CC(C)(C)[C@@H]1CC[C@@H](C(/C=N/O)=C/CCCc2ccno2)O1 | 1.6 |
| CC(C)(C)[C@@H]1CC[C@H](C(/C=N/O)=C/CCCc2ccno2)O1 | 0.0 |
| CC(C)(C)[C@@H]1CC[C@@H](C(=C\CCCc2ccno2)/C=N/O)O1 | 0.0 |

C7H13NS

| isomer | ΔH relative to the lowest isomer listed (kcal/mol) |
| --- | --- |
| C1CSCC[C@@H]2N[C@H]2C1 | 5.8 |
| C1CSCC[C@@H]2N[C@@H]2C1 | 0.0 |

C12H15NO2

| isomer | ΔH relative to the lowest isomer listed (kcal/mol) |
| --- | --- |
| O=[N+]([O-])[C@@H]1CCC[C@@H](c2ccccc2)C1 | 1.8 |
| O=[N+]([O-])[C@@H]1CCC[C@H](c2ccccc2)C1 | 0.0 |